Conformers (computed, isolated molecules, atoms numbered as in the SMILES, hydrogens last, ±0.4 kJ/mol)

C=C[C@H](S)N/C=C/C1CC1

conformer: shape | energy above the lowest (kJ/mol)
1: C1-C2-C3-S4 135°; C2-C3-S4-H15 179°; C2-C3-N5-C6 -169°; C3-N5-C6-C7 15°; C6-C7-C8-C9 103° | 0.0
2: C1-C2-C3-S4 134°; C2-C3-S4-H15 179°; C2-C3-N5-C6 -169°; C3-N5-C6-C7 16°; C6-C7-C8-C9 -99° | 0.2
3: C1-C2-C3-S4 133°; C2-C3-S4-H15 178°; C2-C3-N5-C6 -167°; C3-N5-C6-C7 -139°; C6-C7-C8-C9 24° | 2.1
4: C1-C2-C3-S4 -106°; C2-C3-S4-H15 -169°; C2-C3-N5-C6 -171°; C3-N5-C6-C7 13°; C6-C7-C8-C9 105° | 2.9
5: C1-C2-C3-S4 115°; C2-C3-S4-H15 157°; C2-C3-N5-C6 -88°; C3-N5-C6-C7 19°; C6-C7-C8-C9 31° | 6.2

C#CC[C@@H]1C=C[C@H](c2ccc([N+](=O)[O-])cc2)C=C1

1: C2-C3-C4-C5 64°; C6-C7-C8-C9 -48°; C10-C11-N12-O13 -179° | 0.0
2: C2-C3-C4-C5 -174°; C6-C7-C8-C9 -65°; C10-C11-N12-O13 0° | 0.9

OCc1cncc(Cl)c1

1: H10-O1-C2-C3 -61°; O1-C2-C3-C4 131° | 0.0
2: H10-O1-C2-C3 174°; O1-C2-C3-C4 157° | 2.3
3: H10-O1-C2-C3 -172°; O1-C2-C3-C4 28° | 5.1

15
OCc1cncc(Cl)c1 conformer 1, 0.0 kJ/mol
O 1.484 0.256 -2.247
C 1.287 -0.747 -1.264
C 0.276 -0.346 -0.225
C -0.765 -1.193 0.138
N -1.689 -0.893 1.057
C -1.603 0.293 1.651
C -0.601 1.211 1.345
Cl -0.565 2.733 2.160
C 0.356 0.897 0.398
H 0.647 0.405 -2.692
H 0.992 -1.697 -1.716
H 2.263 -0.891 -0.802
H -0.864 -2.163 -0.335
H -2.353 0.536 2.392
H 1.136 1.599 0.140

15
OCc1cncc(Cl)c1 conformer 2, 2.3 kJ/mol
O -2.424 0.889 -0.009
C -1.659 0.096 0.881
C -0.263 -0.027 0.342
C 0.796 -0.332 1.193
N 2.055 -0.496 0.789
C 2.311 -0.351 -0.511
C 1.318 -0.037 -1.431
Cl 1.731 0.142 -3.099
C 0.008 0.130 -1.012
H -3.335 0.884 0.288
H -1.622 0.544 1.878
H -2.097 -0.902 0.977
H 0.621 -0.445 2.257
H 3.334 -0.482 -0.835
H -0.775 0.386 -1.708

15
OCc1cncc(Cl)c1 conformer 3, 5.1 kJ/mol
O 1.172 1.717 1.731
C 0.972 1.556 0.338
C 0.161 0.314 0.102
C -0.733 -0.166 1.056
N -1.500 -1.244 0.874
C -1.402 -1.893 -0.284
C -0.532 -1.490 -1.289
Cl -0.446 -2.389 -2.762
C 0.267 -0.375 -1.100
H 1.576 2.572 1.881
H 1.925 1.469 -0.189
H 0.438 2.417 -0.074
H -0.824 0.336 2.008
H -2.028 -2.765 -0.422
H 0.956 -0.060 -1.872

FC(F)(F)[C@H]1C[C@@H]1C1CC1

1: F1-C2-C5-C6 85°; C6-C7-C8-C9 55° | 0.0
2: F1-C2-C5-C6 -35°; C6-C7-C8-C9 -56° | 0.7
3: F1-C2-C5-C6 -34°; C6-C7-C8-C9 -175° | 1.9

19
FC(F)(F)[C@H]1C[C@@H]1C1CC1 conformer 1, 0.0 kJ/mol
F -3.596 0.436 -0.184
C -2.497 0.767 0.510
F -2.351 2.095 0.401
F -2.763 0.506 1.798
C -1.301 0.025 0.035
C -0.516 0.558 -1.128
C 0.072 0.594 0.251
C 1.186 -0.308 0.663
C 2.466 -0.331 -0.124
C 1.549 -1.524 -0.139
H -1.409 -1.046 0.121
H -0.834 1.498 -1.551
H -0.148 -0.165 -1.839
H 0.096 1.577 0.702
H 1.290 -0.415 1.734
H 2.497 0.275 -1.017
H 3.399 -0.410 0.411
H 1.006 -1.727 -1.050
H 1.853 -2.404 0.405

19
FC(F)(F)[C@H]1C[C@@H]1C1CC1 conformer 2, 0.7 kJ/mol
F -0.010 -3.055 -0.216
C -0.481 -2.246 0.743
F -1.816 -2.213 0.610
F -0.226 -2.840 1.917
C 0.108 -0.882 0.677
C 1.540 -0.717 0.256
C 0.431 -0.290 -0.662
C 0.175 1.151 -0.948
C -0.094 2.144 0.146
C -1.204 1.722 -0.779
H -0.273 -0.238 1.456
H 2.095 -1.608 0.009
H 2.096 0.061 0.757
H 0.251 -0.953 -1.499
H 0.745 1.534 -1.784
H -0.133 1.799 1.169
H 0.315 3.135 0.028
H -1.956 1.060 -0.375
H -1.561 2.434 -1.506

19
FC(F)(F)[C@H]1C[C@@H]1C1CC1 conformer 3, 1.9 kJ/mol
F -0.879 -2.225 -1.789
C 0.088 -2.412 -0.879
F -0.474 -3.036 0.166
F 0.968 -3.272 -1.413
C 0.735 -1.136 -0.476
C 0.900 -0.045 -1.498
C -0.090 0.114 -0.382
C 0.172 1.068 0.729
C -0.784 1.126 1.885
C -0.725 2.261 0.898
H 1.518 -1.278 0.255
H 0.521 -0.235 -2.490
H 1.813 0.529 -1.449
H -1.131 0.008 -0.661
H 1.219 1.217 0.960
H -1.642 0.471 1.846
H -0.381 1.291 2.872
H -1.546 2.363 0.204
H -0.282 3.190 1.220

SCSc1ncccn1

1: H10-S1-C2-S3 -72°; S1-C2-S3-C4 77°; C2-S3-C4-N5 -180° | 0.0
2: H10-S1-C2-S3 -71°; S1-C2-S3-C4 -73°; C2-S3-C4-N5 -8° | 3.1
3: H10-S1-C2-S3 66°; S1-C2-S3-C4 179°; C2-S3-C4-N5 -3° | 5.5
4: H10-S1-C2-S3 -170°; S1-C2-S3-C4 83°; C2-S3-C4-N5 -173° | 9.4
5: H10-S1-C2-S3 179°; S1-C2-S3-C4 179°; C2-S3-C4-N5 0° | 15.3

15
SCSc1ncccn1 conformer 1, 0.0 kJ/mol
S 2.686 -0.387 1.906
C 1.604 1.059 1.877
S 1.279 1.787 0.262
C 0.106 0.660 -0.384
N -0.308 0.978 -1.617
C -1.213 0.166 -2.152
C -1.707 -0.949 -1.484
C -1.199 -1.179 -0.218
N -0.288 -0.382 0.349
H 1.782 -1.211 1.365
H 0.660 0.828 2.359
H 2.114 1.837 2.441
H -1.552 0.419 -3.148
H -2.441 -1.601 -1.929
H -1.523 -2.026 0.373

15
SCSc1ncccn1 conformer 2, 3.1 kJ/mol
S 0.719 3.014 0.285
C 0.511 1.877 1.676
S 1.375 0.305 1.537
C 0.400 -0.492 0.317
N -0.736 0.074 -0.086
C -1.421 -0.600 -1.013
C -0.991 -1.812 -1.523
C 0.205 -2.306 -1.014
N 0.914 -1.656 -0.097
H 1.998 3.311 0.540
H 0.867 2.332 2.595
H -0.556 1.693 1.755
H -2.343 -0.143 -1.349
H -1.554 -2.346 -2.272
H 0.611 -3.251 -1.351

15
SCSc1ncccn1 conformer 3, 5.5 kJ/mol
S -4.171 0.136 -0.475
C -2.457 0.000 0.067
S -1.357 0.411 -1.305
C 0.204 0.223 -0.530
N 0.255 -0.089 0.765
C 1.481 -0.201 1.285
C 2.629 -0.005 0.537
C 2.445 0.314 -0.803
N 1.240 0.431 -1.352
H -4.132 -0.873 -1.352
H -2.330 0.716 0.874
H -2.237 -0.993 0.443
H 1.530 -0.454 2.336
H 3.612 -0.096 0.970
H 3.288 0.482 -1.461

15
SCSc1ncccn1 conformer 4, 9.4 kJ/mol
S 1.263 2.912 0.557
C 2.120 1.313 0.634
S 1.238 0.207 1.737
C -0.006 -0.419 0.664
N -0.908 -1.176 1.298
C -1.868 -1.689 0.534
C -1.941 -1.452 -0.833
C -0.944 -0.658 -1.374
N 0.038 -0.137 -0.635
H 1.974 3.412 -0.462
H 2.170 0.860 -0.351
H 3.113 1.427 1.061
H -2.600 -2.307 1.038
H -2.730 -1.866 -1.440
H -0.918 -0.427 -2.430

Clc1ncccc1Cc1ccccc1

1: C6-C7-C8-C9 0°; C7-C8-C9-C10 -89° | 0.0
2: C6-C7-C8-C9 -105°; C7-C8-C9-C10 50° | 2.6
3: C6-C7-C8-C9 -76°; C7-C8-C9-C10 -75° | 4.0